## Conformers, computed (isolated molecules, atoms numbered as in the SMILES, hydrogens last, ±0.004 eV)

### N/C=C\C=C/Cl

conformer,shape,energy above the lowest (eV)
1,H7-N1-C2-C3 157°; C2-C3-C4-C5 -176°,0.000
2,H7-N1-C2-C3 -26°; C2-C3-C4-C5 47°,0.089

### N/C=C\C=C\Cl

conformer,shape,energy above the lowest (eV)
1,H7-N1-C2-C3 156°; C2-C3-C4-C5 -177°,0.000
2,H7-N1-C2-C3 -23°; C2-C3-C4-C5 -29°,0.048
3,H7-N1-C2-C3 -163°; C2-C3-C4-C5 37°,0.129

### N/C=C\C=C/F

conformer,shape,energy above the lowest (eV)
1,H7-N1-C2-C3 156°; C2-C3-C4-C5 -176°,0.000
2,H7-N1-C2-C3 -28°; C2-C3-C4-C5 35°,0.030
3,H7-N1-C2-C3 153°; C2-C3-C4-C5 35°,0.065

### N/C=C/C=C/Oc1ccccc1

conformer,shape,energy above the lowest (eV)
1,H13-N1-C2-C3 -150°; C2-C3-C4-C5 179°; C4-C5-O6-C7 144°; C5-O6-C7-C8 158°,0.000
2,H13-N1-C2-C3 -19°; C2-C3-C4-C5 179°; C4-C5-O6-C7 -147°; C5-O6-C7-C8 24°,0.002
3,H13-N1-C2-C3 147°; C2-C3-C4-C5 -179°; C4-C5-O6-C7 -1°; C5-O6-C7-C8 -87°,0.052
4,H13-N1-C2-C3 -14°; C2-C3-C4-C5 37°; C4-C5-O6-C7 -146°; C5-O6-C7-C8 25°,0.090
5,H13-N1-C2-C3 154°; C2-C3-C4-C5 42°; C4-C5-O6-C7 9°; C5-O6-C7-C8 69°,0.173